Bond lengths and angles (calculated, gas phase, atoms numbered as in the SMILES, hydrogens last)

C[C@H]1CCC[C@H](NO)[C@@H]1[C@@H](NO)c1cnccn1

bond: length (Å)
C1-C2: 1.527
C2-C3: 1.532
C3-C4: 1.525
C4-C5: 1.524
C5-C6: 1.523
C6-N7: 1.469
N7-O8: 1.431
C6-C9: 1.537
C9-C10: 1.541
C10-N11: 1.483
N11-O12: 1.433
C10-C13: 1.507
C13:C14: 1.396
C14:N15: 1.332
N15:C16: 1.333
C16:C17: 1.390
C17:N18: 1.333
C9-C2: 1.545
N18:C13: 1.337

angle: value (degrees)
C1-C2-C3: 111.9
C1-C2-C9: 111.9
C3-C2-C9: 111.7
C2-C3-C4: 112.5
C3-C4-C5: 110.5
C4-C5-C6: 110.6
C5-C6-N7: 107.5
C5-C6-C9: 112.6
N7-C6-C9: 112.7
C6-N7-O8: 110.1
C6-C9-C10: 115.8
C6-C9-C2: 109.0
C10-C9-C2: 111.0
C9-C10-N11: 111.5

C[C@H]1CCC[C@@H](NO)[C@H]1[C@H](NO)c1cnccn1

bond: length (Å)
C1-C2: 1.525
C2-C3: 1.529
C3-C4: 1.523
C4-C5: 1.523
C5-C6: 1.524
C6-N7: 1.469
N7-O8: 1.431
C6-C9: 1.542
C9-C10: 1.546
C10-N11: 1.485
N11-O12: 1.431
C10-C13: 1.510
C13:C14: 1.398
C14:N15: 1.332
N15:C16: 1.334
C16:C17: 1.389
C17:N18: 1.333
C9-C2: 1.549
N18:C13: 1.335

angle: value (degrees)
C1-C2-C3: 110.7
C1-C2-C9: 115.9
C3-C2-C9: 111.8
C2-C3-C4: 111.5
C3-C4-C5: 110.7
C4-C5-C6: 110.8
C5-C6-N7: 107.3
C5-C6-C9: 112.8
N7-C6-C9: 113.8
C6-N7-O8: 110.6
C6-C9-C10: 116.6
C6-C9-C2: 105.5
C10-C9-C2: 114.2
C9-C10-N11: 112.0

C[C@H]1CCC[C@H](OC(=O)[C@H]2[C@H](C)CCC[C@H]2F)C1

bond: length (Å)
C1-C2: 1.527
C2-C3: 1.532
C3-C4: 1.527
C4-C5: 1.527
C5-C6: 1.513
C6-O7: 1.446
O7-C8: 1.345
C8=O9: 1.203
C8-C10: 1.516
C10-C11: 1.529
C11-C12: 1.523
C11-C13: 1.528
C13-C14: 1.522
C14-C15: 1.523
C15-C16: 1.511
C16-F17: 1.400
C6-C18: 1.519
C18-C2: 1.532
C16-C10: 1.529

angle: value (degrees)
C1-C2-C3: 112.2
C1-C2-C18: 111.9
C3-C2-C18: 109.9
C2-C3-C4: 112.5
C3-C4-C5: 111.1
C4-C5-C6: 109.9
C5-C6-O7: 107.2
C5-C6-C18: 111.5
O7-C6-C18: 109.2
C6-O7-C8: 116.0
O7-C8-O9: 124.1
O7-C8-C10: 110.4
O9-C8-C10: 125.4
C8-C10-C11: 112.4

C[C@H]1CCC[C@H](OC(=O)[C@@H]2[C@H](C)CCC[C@H]2F)C1

bond: length (Å)
C1-C2: 1.521
C2-C3: 1.526
C3-C4: 1.525
C4-C5: 1.525
C5-C6: 1.517
C6-O7: 1.451
O7-C8: 1.338
C8=O9: 1.206
C8-C10: 1.512
C10-C11: 1.545
C11-C12: 1.527
C11-C13: 1.530
C13-C14: 1.526
C14-C15: 1.526
C15-C16: 1.512
C16-F17: 1.398
C6-C18: 1.520
C18-C2: 1.527
C16-C10: 1.516

angle: value (degrees)
C1-C2-C3: 111.5
C1-C2-C18: 110.7
C3-C2-C18: 110.0
C2-C3-C4: 111.6
C3-C4-C5: 111.0
C4-C5-C6: 111.9
C5-C6-O7: 106.0
C5-C6-C18: 111.9
O7-C6-C18: 109.2
C6-O7-C8: 116.5
O7-C8-O9: 124.3
O7-C8-C10: 112.4
O9-C8-C10: 123.2
C8-C10-C11: 110.2

C[C@H]1CCC[C@@H](OCCc2ccc3ccccc3c2)C[C@H]1N

bond: length (Å)
C1-C2: 1.525
C2-C3: 1.526
C3-C4: 1.527
C4-C5: 1.528
C5-C6: 1.521
C6-O7: 1.431
O7-C8: 1.409
C8-C9: 1.520
C9-C10: 1.504
C10:C11: 1.418
C11:C12: 1.370
C12:C13: 1.417
C13:C14: 1.417
C14:C15: 1.371
C15:C16: 1.413
C16:C17: 1.371
C17:C18: 1.417
C18:C19: 1.417
C6-C20: 1.530
C20-C21: 1.530
C21-N22: 1.465
C21-C2: 1.536
C19:C10: 1.374
C18:C13: 1.418

angle: value (degrees)
C1-C2-C3: 109.3
C1-C2-C21: 109.9
C3-C2-C21: 115.2
C2-C3-C4: 116.7
C3-C4-C5: 113.2
C4-C5-C6: 115.1
C5-C6-O7: 105.8
C5-C6-C20: 116.0
O7-C6-C20: 111.2
C6-O7-C8: 114.2
O7-C8-C9: 107.9
C8-C9-C10: 111.4
C9-C10-C11: 120.0
C9-C10-C19: 121.1

C[C@H]1CCC[C@H](Oc2ccccc2)CC1

bond: length (Å)
C1-C2: 1.524
C2-C3: 1.527
C3-C4: 1.527
C4-C5: 1.528
C5-C6: 1.528
C6-O7: 1.432
O7-C8: 1.360
C8:C9: 1.394
C9:C10: 1.395
C10:C11: 1.386
C11:C12: 1.394
C12:C13: 1.384
C6-C14: 1.520
C14-C15: 1.529
C15-C2: 1.530
C13:C8: 1.397

angle: value (degrees)
C1-C2-C3: 109.5
C1-C2-C15: 110.2
C3-C2-C15: 114.1
C2-C3-C4: 116.7
C3-C4-C5: 113.3
C4-C5-C6: 115.6
C5-C6-O7: 110.7
C5-C6-C14: 115.2
O7-C6-C14: 104.4
C6-O7-C8: 119.1
O7-C8-C9: 125.2
O7-C8-C13: 115.2
C9-C8-C13: 119.6
C8-C9-C10: 119.5